Electron affinities of radicals (computed, gas phase, 298.15 K, machine-learned potential, ±2 kJ/mol):

radical: anion; electron affinity (kJ/mol)
- O=C[CH]OC(=O)C(O)[N+](=O)[O-]: O=C[CH-]OC(=O)C(O)[N+](=O)[O-]; 260
- FC(F)CC=C[S]: FC(F)CC=C[S-]; 249